Calculated conformers (isolated molecules, atoms numbered as in the SMILES, hydrogens last, ±0.1 kcal/mol)

CP(C)c1cccc(C[S@@](C)=O)c1:

{"conformer": "1", "shape": "C1-P2-C4-C5 -124°; C7-C8-C9-S10 109°; C8-C9-S10-C11 -53°", "energy_above_the_lowest_kcal_per_mol": 0.00}
{"conformer": "2", "shape": "C1-P2-C4-C5 84°; C7-C8-C9-S10 111°; C8-C9-S10-C11 -51°", "energy_above_the_lowest_kcal_per_mol": 0.41}
{"conformer": "3", "shape": "C1-P2-C4-C5 -109°; C7-C8-C9-S10 -72°; C8-C9-S10-C11 -55°", "energy_above_the_lowest_kcal_per_mol": 0.65}
{"conformer": "4", "shape": "C1-P2-C4-C5 130°; C7-C8-C9-S10 71°; C8-C9-S10-C11 67°", "energy_above_the_lowest_kcal_per_mol": 0.88}
{"conformer": "5", "shape": "C1-P2-C4-C5 53°; C7-C8-C9-S10 72°; C8-C9-S10-C11 68°", "energy_above_the_lowest_kcal_per_mol": 0.88}

CP(C)c1cccc(Cc2ccco2)c1:

{"conformer": "1", "shape": "C1-P2-C4-C5 -128°; C7-C8-C9-C10 92°; C8-C9-C10-C11 -3°", "energy_above_the_lowest_kcal_per_mol": 0.00}
{"conformer": "2", "shape": "C1-P2-C4-C5 170°; C7-C8-C9-C10 90°; C8-C9-C10-C11 4°", "energy_above_the_lowest_kcal_per_mol": 0.21}
{"conformer": "3", "shape": "C1-P2-C4-C5 -43°; C7-C8-C9-C10 92°; C8-C9-C10-C11 0°", "energy_above_the_lowest_kcal_per_mol": 0.47}
{"conformer": "4", "shape": "C1-P2-C4-C5 131°; C7-C8-C9-C10 90°; C8-C9-C10-C11 -1°", "energy_above_the_lowest_kcal_per_mol": 0.48}
{"conformer": "5", "shape": "C1-P2-C4-C5 -132°; C7-C8-C9-C10 111°; C8-C9-C10-C11 112°", "energy_above_the_lowest_kcal_per_mol": 0.48}

CS(=O)(=O)Cc1cccc(-c2ccc(F)cc2)c1:

{"conformer": "1", "shape": "C1-S2-C5-C6 -57°; S2-C5-C6-C7 110°; C9-C10-C11-C12 38°", "energy_above_the_lowest_kcal_per_mol": 0.00}
{"conformer": "2", "shape": "C1-S2-C5-C6 -55°; S2-C5-C6-C7 -69°; C9-C10-C11-C12 39°", "energy_above_the_lowest_kcal_per_mol": 0.52}
{"conformer": "3", "shape": "C1-S2-C5-C6 56°; S2-C5-C6-C7 72°; C9-C10-C11-C12 -140°", "energy_above_the_lowest_kcal_per_mol": 0.64}
{"conformer": "4", "shape": "C1-S2-C5-C6 -53°; S2-C5-C6-C7 108°; C9-C10-C11-C12 -38°", "energy_above_the_lowest_kcal_per_mol": 0.65}
{"conformer": "5", "shape": "C1-S2-C5-C6 179°; S2-C5-C6-C7 96°; C9-C10-C11-C12 40°", "energy_above_the_lowest_kcal_per_mol": 1.40}

CS(=O)(=O)Cc1cccc(C#N)c1:

{"conformer": "1", "shape": "C1-S2-C5-C6 58°; S2-C5-C6-C7 69°", "energy_above_the_lowest_kcal_per_mol": 0.00}
{"conformer": "2", "shape": "C1-S2-C5-C6 -57°; S2-C5-C6-C7 110°", "energy_above_the_lowest_kcal_per_mol": 0.52}
{"conformer": "3", "shape": "C1-S2-C5-C6 179°; S2-C5-C6-C7 87°", "energy_above_the_lowest_kcal_per_mol": 1.02}

CS(=O)(=O)Cc1cccc([C@@H]2CO2)c1:

{"conformer": "1", "shape": "C1-S2-C5-C6 -56°; S2-C5-C6-C7 -69°; C9-C10-C11-C12 -129°", "energy_above_the_lowest_kcal_per_mol": 0.00}
{"conformer": "2", "shape": "C1-S2-C5-C6 -55°; S2-C5-C6-C7 110°; C9-C10-C11-C12 50°", "energy_above_the_lowest_kcal_per_mol": 0.13}
{"conformer": "3", "shape": "C1-S2-C5-C6 57°; S2-C5-C6-C7 -106°; C9-C10-C11-C12 49°", "energy_above_the_lowest_kcal_per_mol": 0.15}
{"conformer": "4", "shape": "C1-S2-C5-C6 56°; S2-C5-C6-C7 72°; C9-C10-C11-C12 -127°", "energy_above_the_lowest_kcal_per_mol": 0.29}
{"conformer": "5", "shape": "C1-S2-C5-C6 -179°; S2-C5-C6-C7 -89°; C9-C10-C11-C12 48°", "energy_above_the_lowest_kcal_per_mol": 1.49}

CS(=O)(=O)Cc1cccc(C=O)c1:

{"conformer": "1", "shape": "C1-S2-C5-C6 -58°; S2-C5-C6-C7 -71°; C9-C10-C11-O12 179°", "energy_above_the_lowest_kcal_per_mol": 0.00}
{"conformer": "2", "shape": "C1-S2-C5-C6 -57°; S2-C5-C6-C7 106°; C9-C10-C11-O12 177°", "energy_above_the_lowest_kcal_per_mol": 1.27}
{"conformer": "3", "shape": "C1-S2-C5-C6 -179°; S2-C5-C6-C7 95°; C9-C10-C11-O12 2°", "energy_above_the_lowest_kcal_per_mol": 1.44}